Computed bonds broken and formed (isolated molecules, 298.15 K, bond dissociation enthalpies in kcal/mol, machine-learned potential, ±0.5 kcal/mol)

CC(C)CC=CBr + ammonia, N → methylamine, CN + CCCC=CBr
Broken: C-C in CC(C)CC=CBr 89.0, N-H in ammonia, N 107.2
Formed: C-N in methylamine, CN 84.2, C-H in CCCC=CBr 99.0
ΔH = 196.2 - 183.2 = 13.0 kcal/mol

C#CCC(=O)OCC=O + hydrogen bromide, Br → O=CCBr + carboxymethylacetylene, C#CCC(=O)O
Broken: C-O in C#CCC(=O)OCC=O 80.3, Br-H in hydrogen bromide, Br 87.2
Formed: C-Br in O=CCBr 61.3, O-H in carboxymethylacetylene, C#CCC(=O)O 109.7
ΔH = 167.5 - 171.0 = -3.5 kcal/mol

C#CC=CCC(=O)O + water, O → C#CC=CCC(=O)OO + hydrogen, [H][H]
Broken: O-H in C#CC=CCC(=O)O 110.1, O-H in water, O 118.6
Formed: O-O in C#CC=CCC(=O)OO 46.1, H-H in hydrogen, [H][H] 104.1
ΔH = 228.7 - 150.2 = 78.5 kcal/mol

CC(=O)C=CON=O + hydrogen sulfide, S → CC(=O)C=CS + O=NO
Broken: C-O in CC(=O)C=CON=O 72.8, S-H in hydrogen sulfide, S 90.9
Formed: C-S in CC(=O)C=CS 89.5, O-H in O=NO 78.9
ΔH = 163.7 - 168.4 = -4.7 kcal/mol